## Computed geometry (isolated molecules, Å, at the energy minimum)

29
C9H13N5O2
C 0.9204 0.2486 -1.0054
N 1.5595 0.1163 0.2888
H 0.7682 1.1135 -3.7379
H -0.7008 0.8348 0.7223
H -0.9894 -0.3045 -3.2736
H -2.8351 1.2837 1.6100
C -1.0453 -0.5635 3.7505
H 2.6766 -0.4738 -1.9900
H 0.6372 2.1703 -0.8773
N -3.1614 -0.0689 4.5464
C 0.0417 -0.9163 -1.4588
O 0.0774 1.3991 -1.0121
O 1.4727 -0.6914 2.4117
N -1.9858 -0.6445 4.6965
C -2.5356 0.7137 2.4817
C -1.2754 0.1311 2.5678
C 1.9607 0.3414 -2.1147
C -0.0455 -0.7610 -2.9866
H -0.1113 -1.0571 3.9562
C 1.1397 0.1517 -3.3919
H 2.4860 -0.2780 0.2869
H 0.5495 -1.8414 -1.1859
H 0.0068 -1.7307 -3.4764
H -0.9294 -0.9093 -0.9691
C 0.9111 -0.1575 1.4786
N -0.3988 0.2737 1.5078
H 2.5108 1.2819 -2.0760
H 1.7379 -0.2746 -4.1934
N -3.4429 0.6127 3.4436

Structure: O=C(Nc1cnnnc1)NC1(O)CCCC1